Conformers, calculated (gas phase, atoms numbered as in the SMILES, hydrogens last, from a machine-learned potential, ±0.1 kcal/mol):

**CC(=O)n1nnnc1NS(=O)(=O)[C@@H]1C[C@H](C)C[C@@H]1C(=O)O**

| conformer | shape | ΔE (kcal/mol) |
| --- | --- | --- |
| 1 | C1-C2-N4-N5 6°; N7-C8-N9-S10 -4°; C8-N9-S10-O11 -54°; N9-S10-C13-C14 171°; C17-C18-C19-O20 -31°; hydrogen bond N9-H···O3 2.11 Å | 0.00 |
| 2 | C1-C2-N4-N5 -4°; N7-C8-N9-S10 29°; C8-N9-S10-O11 41°; N9-S10-C13-C14 -61°; C17-C18-C19-O20 -30°; hydrogen bond N9-H···O3 2.08 Å | 1.05 |
| 3 | C1-C2-N4-N5 -17°; N7-C8-N9-S10 118°; C8-N9-S10-O11 15°; N9-S10-C13-C14 170°; C17-C18-C19-O20 -27° | 2.36 |
| 4 | C1-C2-N4-N5 -4°; N7-C8-N9-S10 27°; C8-N9-S10-O11 42°; N9-S10-C13-C14 -59°; C17-C18-C19-O20 134°; hydrogen bond N9-H···O3 2.08 Å | 2.78 |

**CC(=O)n1nnnc1O[C@@H](N)C=O**

| conformer | shape | ΔE (kcal/mol) |
| --- | --- | --- |
| 1 | C1-C2-N4-N5 -1°; N7-C8-O9-C10 -2°; C8-O9-C10-N11 68°; O9-C10-N11-H18 -64°; O9-C10-C12-O13 -122° | 0.00 |
| 2 | C1-C2-N4-N5 -5°; N7-C8-O9-C10 14°; C8-O9-C10-N11 -64°; O9-C10-N11-H18 60°; O9-C10-C12-O13 10°; hydrogen bond N11-H···N7 2.26 Å | 0.25 |
| 3 | C1-C2-N4-N5 -3°; N7-C8-O9-C10 5°; C8-O9-C10-N11 68°; O9-C10-N11-H18 129°; O9-C10-C12-O13 -141° | 0.32 |
| 4 | C1-C2-N4-N5 3°; N7-C8-O9-C10 -10°; C8-O9-C10-N11 170°; O9-C10-N11-H18 -69°; O9-C10-C12-O13 -6° | 0.68 |
| 5 | C1-C2-N4-N5 2°; N7-C8-O9-C10 -4°; C8-O9-C10-N11 -63°; O9-C10-N11-H18 71°; O9-C10-C12-O13 -158° | 1.69 |

**CC(=O)n1nnnc1Oc1nsc(C(N)=O)n1**

| conformer | shape | ΔE (kcal/mol) |
| --- | --- | --- |
| 1 | C1-C2-N4-N5 3°; N7-C8-O9-C10 -118°; C8-O9-C10-N11 10°; S12-C13-C14-N15 180°; C13-C14-N15-H21 1° | 0.00 |
| 2 | C1-C2-N4-N5 2°; N7-C8-O9-C10 118°; C8-O9-C10-N11 168°; S12-C13-C14-N15 178°; C13-C14-N15-H21 -177° | 1.15 |
| 3 | C1-C2-N4-N5 1°; N7-C8-O9-C10 -18°; C8-O9-C10-N11 125°; S12-C13-C14-N15 -178°; C13-C14-N15-H21 3° | 2.09 |
| 4 | C1-C2-N4-N5 1°; N7-C8-O9-C10 -24°; C8-O9-C10-N11 -57°; S12-C13-C14-N15 -180°; C13-C14-N15-H21 -179° | 2.61 |

**C[C@@H](B(O)O)C(C)(C)[C@@H]1S[C@@]1(F)C(=O)Nc1ccncn1**

| conformer | shape | ΔE (kcal/mol) |
| --- | --- | --- |
| 1 | C1-C2-B3-O4 67°; C2-B3-O4-H26 -177°; C2-B3-O5-H27 -2°; C1-C2-C6-C7 70°; C2-C6-C9-S10 170° | 0.00 |
| 2 | C1-C2-B3-O4 -148°; C2-B3-O4-H26 180°; C2-B3-O5-H27 1°; C1-C2-C6-C7 47°; C2-C6-C9-S10 -90° | 0.06 |
| 3 | C1-C2-B3-O4 -147°; C2-B3-O4-H26 1°; C2-B3-O5-H27 0°; C1-C2-C6-C7 -69°; C2-C6-C9-S10 -98° | 2.10 |
| 4 | C1-C2-B3-O4 -140°; C2-B3-O4-H26 179°; C2-B3-O5-H27 1°; C1-C2-C6-C7 166°; C2-C6-C9-S10 160°; hydrogen bond O5-H···O14 2.06 Å | 5.78 |